Conformers of CC(=O)CN[C@H](CCO)C(=O)O, calculated (isolated molecules, atoms numbered as in the SMILES, hydrogens last, ±0.1 kcal/mol)

| conformer | shape | relative energy (kcal/mol) |
| --- | --- | --- |
| 1 | C1-C2-C4-N5 -170°; C2-C4-N5-C6 74°; C4-N5-C6-C7 -151°; N5-C6-C7-C8 177°; C6-C7-C8-O9 79°; hydrogen bond O9-H···O11 1.99 Å; hydrogen bond O12-H···N5 1.91 Å | 0.00 |
| 2 | C1-C2-C4-N5 42°; C2-C4-N5-C6 76°; C4-N5-C6-C7 -168°; N5-C6-C7-C8 62°; C6-C7-C8-O9 -69°; hydrogen bond O9-H···N5 2.00 Å | 0.38 |
| 3 | C1-C2-C4-N5 165°; C2-C4-N5-C6 156°; C4-N5-C6-C7 -154°; N5-C6-C7-C8 176°; C6-C7-C8-O9 79°; hydrogen bond O9-H···O11 2.00 Å; hydrogen bond O12-H···N5 1.91 Å | 0.74 |
| 4 | C1-C2-C4-N5 -173°; C2-C4-N5-C6 71°; C4-N5-C6-C7 -170°; N5-C6-C7-C8 -65°; C6-C7-C8-O9 65°; hydrogen bond O9-H···N5 2.05 Å | 0.89 |
| 5 | C1-C2-C4-N5 166°; C2-C4-N5-C6 166°; C4-N5-C6-C7 -86°; N5-C6-C7-C8 -71°; C6-C7-C8-O9 60°; hydrogen bond N5-H···O9 2.08 Å; hydrogen bond O12-H···N5 1.87 Å | 1.11 |